Deprotonation enthalpies (computed, isolated molecules, 298.15 K, ±0.5 kcal/mol)

**COCNC(=O)CC(=O)O**

| ion formed | atom | deprotonation enthalpy (kcal/mol) |
| --- | --- | --- |
| COCNC(=O)CC(=O)[O-] | O | 328.5 |
| COC[N-]C(=O)CC(=O)O | N | 334.5 |
| COCNC(=O)[CH-]C(=O)O | C | 336.1 |

**CCC(O)(C[N+](=O)[O-])OC**

| ion formed | atom | deprotonation enthalpy (kcal/mol) |
| --- | --- | --- |
| CCC(O)([CH-][N+](=O)[O-])OC | C | 341.0 |
| CCC([O-])(C[N+](=O)[O-])OC | O | 348.7 |